Conformers (computed, gas phase, atoms numbered as in the SMILES, hydrogens last, ±0.1 kcal/mol)

O=C(c1cnn[nH]1)c1cccc2ncccc12:

| conformer | shape | relative energy (kcal/mol) |
| --- | --- | --- |
| 1 | O1-C2-C3-C4 -166°; O1-C2-C8-C9 -142° | 0.00 |
| 2 | O1-C2-C3-C4 169°; O1-C2-C8-C9 -50° | 1.75 |
| 3 | O1-C2-C3-C4 12°; O1-C2-C8-C9 -136° | 2.77 |
| 4 | O1-C2-C3-C4 12°; O1-C2-C8-C9 51° | 3.85 |

C(=C/C1NCCCCCN1)/N[C@@H]1CO[C@@H]2S[C@@H]2C1:

| conformer | shape | relative energy (kcal/mol) |
| --- | --- | --- |
| 1 | C1-C2-C3-N4 96°; C2-C1-N11-C12 -151°; C1-N11-C12-C13 -165°; hydrogen bond N11-H···N10 2.12 Å | 0.00 |
| 2 | C1-C2-C3-N4 -43°; C2-C1-N11-C12 157°; C1-N11-C12-C13 69°; hydrogen bond N11-H···N4 2.08 Å | 1.14 |
| 3 | C1-C2-C3-N4 92°; C2-C1-N11-C12 151°; C1-N11-C12-C13 179°; hydrogen bond N11-H···N10 2.07 Å | 1.25 |
| 4 | C1-C2-C3-N4 53°; C2-C1-N11-C12 -159°; C1-N11-C12-C13 -81°; hydrogen bond N11-H···N4 2.17 Å | 3.17 |
| 5 | C1-C2-C3-N4 116°; C2-C1-N11-C12 -142°; C1-N11-C12-C13 -175° | 3.48 |

COc1cccc2c(/C=N\O)cccc12:

| conformer | shape | relative energy (kcal/mol) |
| --- | --- | --- |
| 1 | C1-O2-C3-C4 0°; C7-C8-C9-N10 143°; C9-N10-O11-H23 -176° | 0.00 |
| 2 | C1-O2-C3-C4 0°; C7-C8-C9-N10 -64°; C9-N10-O11-H23 -179° | 0.65 |

CCc1ccc(SC)c(N)c1OC(F)(F)F:

| conformer | shape | relative energy (kcal/mol) |
| --- | --- | --- |
| 1 | C1-C2-C3-C4 98°; C5-C6-S7-C8 110°; C6-C9-N10-H27 -161°; C9-C11-O12-C13 92°; C11-O12-C13-F14 52° | 0.00 |
| 2 | C1-C2-C3-C4 66°; C5-C6-S7-C8 -109°; C6-C9-N10-H27 159°; C9-C11-O12-C13 -95°; C11-O12-C13-F14 55° | 0.00 |
| 3 | C1-C2-C3-C4 101°; C5-C6-S7-C8 -104°; C6-C9-N10-H27 159°; C9-C11-O12-C13 91°; C11-O12-C13-F14 169° | 0.15 |
| 4 | C1-C2-C3-C4 65°; C5-C6-S7-C8 104°; C6-C9-N10-H27 -26°; C9-C11-O12-C13 -95°; C11-O12-C13-F14 62° | 0.28 |

CN(C)[C@@H](NN)[P@@](C)c1ccccc1:

| conformer | shape | relative energy (kcal/mol) |
| --- | --- | --- |
| 1 | C1-N2-C4-N5 -78°; N2-C4-N5-N6 -61°; C4-N5-N6-H23 -171°; N2-C4-P7-C8 162°; C4-P7-C9-C10 -70° | 0.00 |
| 2 | C1-N2-C4-N5 178°; N2-C4-N5-N6 42°; C4-N5-N6-H23 96°; N2-C4-P7-C8 176°; C4-P7-C9-C10 77°; hydrogen bond N6-H···N2 2.27 Å | 0.81 |
| 3 | C1-N2-C4-N5 87°; N2-C4-N5-N6 -63°; C4-N5-N6-H23 -151°; N2-C4-P7-C8 61°; C4-P7-C9-C10 -56° | 1.51 |
| 4 | C1-N2-C4-N5 75°; N2-C4-N5-N6 -135°; C4-N5-N6-H23 31°; N2-C4-P7-C8 75°; C4-P7-C9-C10 94° | 1.97 |
| 5 | C1-N2-C4-N5 166°; N2-C4-N5-N6 -82°; C4-N5-N6-H23 30°; N2-C4-P7-C8 175°; C4-P7-C9-C10 84° | 2.57 |

CN[C@@]1(NC(=O)Nc2cccc(CN)c2)CCC[C@@]1(Cl)C(N)=O:

| conformer | shape | relative energy (kcal/mol) |
| --- | --- | --- |
| 1 | C1-N2-C3-N4 48°; N2-C3-N4-C5 51°; C3-N4-C5-O6 9°; N4-C5-N7-C8 -178°; C5-N7-C8-C9 -17°; hydrogen bond N2-H···O6 2.27 Å; hydrogen bond N22-H···N2 1.87 Å | 0.00 |
| 2 | C1-N2-C3-N4 63°; N2-C3-N4-C5 67°; C3-N4-C5-O6 152°; N4-C5-N7-C8 178°; C5-N7-C8-C9 2°; hydrogen bond N2-H···O23 2.22 Å; hydrogen bond N7-H···N2 1.98 Å | 0.10 |
| 3 | C1-N2-C3-N4 47°; N2-C3-N4-C5 51°; C3-N4-C5-O6 10°; N4-C5-N7-C8 180°; C5-N7-C8-C9 169°; hydrogen bond N2-H···O6 2.29 Å; hydrogen bond N22-H···N2 1.88 Å | 0.24 |
| 4 | C1-N2-C3-N4 48°; N2-C3-N4-C5 51°; C3-N4-C5-O6 9°; N4-C5-N7-C8 -179°; C5-N7-C8-C9 -7°; hydrogen bond N2-H···O6 2.29 Å; hydrogen bond N22-H···N2 1.88 Å | 0.58 |
| 5 | C1-N2-C3-N4 -69°; N2-C3-N4-C5 93°; C3-N4-C5-O6 4°; N4-C5-N7-C8 -178°; C5-N7-C8-C9 -8°; hydrogen bond N4-H···O23 2.15 Å | 2.07 |